# Reaction enthalpies from bond strengths (calculated, gas phase, 298.15 K, bond dissociation enthalpies in kcal/mol, machine-learned potential, ±0.5 kcal/mol)

C=CCOC=CS + C → C=CCOC=CSC + [H][H]; broken S-H in C=CCOC=CS 76.4, C-H in C 104.7; formed S-C in C=CCOC=CSC 62.3, H-H in [H][H] 104.1; ΔH 181.1 - 166.4 = 14.7 kcal/mol